## Elephant cut from silicon, H64Si81, heated, 1.5 ps at each temperature, calculated

temperature (K),bonds left from before heating,pieces,outcome
300,100%,1,holds its shape
700,100%,1,holds its shape
1100,100%,1,holds its shape
1600,100%,1,holds its shape
2200,97%,2,loses a piece

Pieces at the end of 2200 K: H63Si81 and H

---

## Spider cut from silicon carbide, C24H56Si24, heated, 1.5 ps at each temperature

| temperature (K) | bonds left from before heating | pieces | outcome |
| --- | --- | --- | --- |
| 300 | 100% | 1 | holds its shape |
| 700 | 100% | 1 | holds its shape |
| 1100 | 100% | 1 | holds its shape |
| 1600 | 100% | 1 | holds its shape |
| 2200 | 100% | 1 | holds its shape |

---

## Table cut from silver, Ag40

Root-mean-square spreads of the atoms along three axes (Å): as cut 4.1 × 3.9 × 2.9, relaxed 2.7 × 2.4 × 2.1

Energy released: 28.5 eV, error not measured